Geometry (calculated, gas phase, Å, at the energy minimum)

**C/C=N\C(C)=O, C4H7NO**

Rotational constants (GHz): 6.174, 2.605, 2.371

13
C/C=N\C(C)=O C4H7NO
C 0.7119 1.2089 1.2361
C -0.6228 1.1924 0.5615
N -0.9696 0.5068 -0.4496
C -0.0511 -0.3293 -1.1093
C -0.3499 -1.7938 -0.9509
O 0.8347 0.1083 -1.8062
H 0.5892 0.9900 2.2969
H 1.4095 0.5050 0.7915
H 1.1382 2.2096 1.1619
H -1.3849 1.8421 0.9871
H -1.3438 -2.0036 -1.3422
H 0.3937 -2.3772 -1.4830
H -0.3549 -2.0591 0.1063

**CCC(=O)/N=C/C1CC1, C7H11NO**

Rotational constants (GHz): 5.693, 0.642, 0.614

20
CCC(=O)/N=C/C1CC1 C7H11NO
C -0.5851 2.0922 3.1620
C -1.0820 1.1230 2.1074
C -0.2697 1.1587 0.8418
O 0.6348 1.9365 0.6415
N -0.7110 0.2203 -0.1287
C 0.2151 -0.3450 -0.7987
C -0.0593 -1.2947 -1.8722
C 0.9045 -1.3135 -3.0404
C 0.9175 -2.4359 -2.0629
H -1.2109 2.0429 4.0509
H -0.5984 3.1118 2.7843
H 0.4397 1.8646 3.4478
H -2.1152 1.3293 1.8215
H -1.0837 0.0914 2.4669
H 1.2685 -0.1297 -0.5879
H -1.1024 -1.4822 -2.0736
H 1.7202 -0.6069 -3.0147
H 0.4751 -1.4842 -4.0145
H 1.7436 -2.4948 -1.3704
H 0.4988 -3.3840 -2.3601